Electron affinities of radicals (computed, gas phase, 298.15 K, machine-learned potential, ±0.02 eV)

radical	anion	electron affinity (eV)
COC1CN([N]C(C)=O)CCO1	COC1CN([N-]C(C)=O)CCO1	2.065
[CH2]C(=O)NN1CCOC(OC)C1	[CH2-]C(=O)NN1CCOC(OC)C1	1.759
[CH2]S(=O)(=O)c1cccc(OCC(=O)O)c1	[CH2-]S(=O)(=O)c1cccc(OCC(=O)O)c1	2.580
CS(=O)(=O)c1cccc(O[CH]C(=O)O)c1	CS(=O)(=O)c1cccc(O[CH-]C(=O)O)c1	2.355
CS(=O)(=O)c1cccc(OCC([O])=O)c1	CS(=O)(=O)c1cccc(OCC(=O)[O-])c1	4.256
COC(=O)C=C([O])CC(F)(F)F	COC(=O)C=C([O-])CC(F)(F)F	3.169
[CH2]C(=O)c1cccc(OCc2ccccc2)c1	[CH2-]C(=O)c1cccc(OCc2ccccc2)c1	2.140
[O]C(S)[N+](=O)[O-]	O=[N+]([O-])C([O-])S	3.801
O=[N+]([O-])C(O)[S]	O=[N+]([O-])C(O)[S-]	3.378
CSc1ccc(C([O])=O)s1	CSc1ccc(C(=O)[O-])s1	3.900
c1cncc(C[N]c2ccc3c4c(ncc3c2)NCC4)c1	c1cncc(C[N-]c2ccc3c4c(ncc3c2)NCC4)c1	2.115
c1cncc(CNc2ccc3c4c(ncc3c2)[N]CC4)c1	c1cncc(CNc2ccc3c4c(ncc3c2)[N-]CC4)c1	1.726
C=CC1C=C(C([NH])=O)C1	C=CC1C=C(C([NH-])=O)C1	3.025
[S]c1cc(Cl)ccn1	[S-]c1cc(Cl)ccn1	2.883